Reaction enthalpies from bond strengths (calculated, isolated molecules, 298.15 K, bond dissociation enthalpies in kJ/mol, from a machine-learned potential, ±2 kJ/mol)

CCc1nc(N)cc(Cl)n1 + ammonia, N → Nc1cc(Cl)nc(N)n1 + ethane, CC: ΔH -16.1 kJ/mol
  broken: C-C in CCc1nc(N)cc(Cl)n1 426.6, N-H in ammonia, N 448.6
  formed: C-N in Nc1cc(Cl)nc(N)n1 468.5, C-H in ethane, CC 422.8